Reaction enthalpies from bond strengths (computed, isolated molecules, 298.15 K, bond dissociation enthalpies in kJ/mol, machine-learned potential, ±1.9 kJ/mol)

C=C(C)COC=O + hydrogen chloride (Cl) -> O=CCl + C=C(C)CO
Broken: C-O in C=C(C)COC=O 417, Cl-H in hydrogen chloride (Cl) 431
Formed: C-Cl in O=CCl 347, O-H in C=C(C)CO 440
ΔH = 848 - 787 = 61 kJ/mol